Distorted molecules: calculated positions (Å) and forces (eV/Å, ±0.009); atoms in the order of the SMILES, hydrogens last

C=C(C)c1cccc(/C=C\C(F)F)c1:

Energy above the relaxed shape: 8.37 eV

atom x y z Fx Fy Fz
C1 0.07 -2.50 -1.09 2.21 0.24 -0.43
C2 -0.92 -1.69 -1.53 8.36 2.75 9.34
C3 -2.05 -1.98 -2.11 -7.23 -2.89 -4.51
C4 -0.82 -0.43 -0.73 -0.30 8.96 -0.46
C5 -1.45 0.81 -1.29 -0.87 -2.04 0.28
C6 -1.47 2.29 -0.62 1.75 -13.03 -5.46
C7 -0.73 2.28 0.34 3.94 6.31 7.70
C8 0.07 1.41 0.97 0.38 -5.59 -1.81
C9 0.79 1.46 2.14 -0.03 4.75 3.71
C10 2.02 1.15 2.44 2.20 -4.02 -2.44
C11 2.84 0.11 1.63 -1.18 9.54 -4.22
F12 2.62 -1.04 1.90 -0.82 -8.63 3.15
F13 4.16 0.43 1.69 0.69 -0.22 0.53
C14 0.09 0.14 0.51 -3.26 -5.47 -4.81
H15 1.10 -2.29 -0.54 -2.67 0.23 -1.06
H16 0.14 -3.41 -1.59 0.01 -2.00 -0.49
H17 -3.03 -1.78 -1.65 0.82 0.16 0.53
H18 -2.08 -1.35 -2.98 -0.48 -0.03 -1.30
H19 -2.08 -3.05 -2.37 -0.05 0.47 -0.50
H20 -2.16 0.59 -2.19 1.20 0.91 1.50
H21 -2.12 2.70 -1.09 -7.11 6.50 -4.61
H22 -0.72 3.26 0.77 0.25 0.95 1.17
H23 0.41 2.17 2.89 -0.34 -0.12 -0.17
H24 2.54 1.33 3.29 0.80 1.16 3.04
H25 2.51 0.25 0.58 0.61 0.35 -0.12
H26 0.41 -0.83 0.86 1.12 0.75 1.44

C[S@](=O)C[C@H](C#N)c1ccc(Cl)cc1:

Energy above the relaxed shape: 0.21 eV

atom x y z Fx Fy Fz
C1 2.67 2.12 1.38 0.24 0.43 0.71
S2 1.20 1.09 1.32 0.21 0.31 1.05
O3 1.31 0.17 2.49 -0.14 0.25 -0.38
C4 1.72 0.15 -0.08 0.16 -0.25 -1.34
C5 0.84 -1.07 -0.19 -0.61 -1.00 0.02
C6 1.27 -1.95 -1.30 0.10 0.69 0.74
N7 1.69 -2.60 -2.15 0.14 -0.39 -0.55
C8 -0.65 -0.78 -0.32 0.90 0.16 -1.06
C9 -1.46 -0.71 0.77 0.22 -0.15 1.17
C10 -2.78 -0.35 0.67 -1.83 0.16 0.77
C11 -3.32 -0.07 -0.57 0.58 0.02 -0.68
Cl12 -4.99 0.35 -0.75 0.15 -0.02 0.05
C13 -2.50 -0.13 -1.72 -1.71 0.30 -0.14
C14 -1.18 -0.50 -1.58 0.35 0.20 -1.12
H15 2.57 2.82 2.22 -0.07 -0.40 -0.32
H16 3.54 1.48 1.55 -0.23 0.06 -0.10
H17 2.80 2.71 0.48 -0.07 -0.04 -0.27
H18 2.77 -0.14 0.03 -0.11 0.06 0.05
H19 1.59 0.75 -1.00 0.17 0.12 0.32
H20 0.96 -1.65 0.71 0.13 -0.19 0.32
H21 -1.07 -0.93 1.76 0.17 -0.01 0.03
H22 -3.45 -0.32 1.57 0.79 -0.03 -0.94
H23 -2.98 0.10 -2.70 0.73 -0.29 0.87
H24 -0.57 -0.57 -2.50 -0.25 -0.01 0.80

BCOC:

Energy above the relaxed shape: 0.14 eV

atom x y z Fx Fy Fz
B1 1.06 -1.52 0.86 -0.89 1.82 -1.07
C2 0.02 -0.60 0.07 0.87 -1.03 0.25
O3 0.28 0.76 0.23 -0.52 0.82 -0.86
C4 -0.67 1.53 -0.52 0.76 0.54 0.81
H5 1.95 -1.04 1.42 0.45 0.16 0.42
H6 0.89 -2.63 0.75 -0.12 -1.65 0.07
H7 -0.99 -0.84 0.42 -0.27 -0.12 -0.01
H8 0.04 -0.92 -1.01 0.00 0.23 0.58
H9 -1.67 1.37 -0.11 -0.12 0.05 -0.11
H10 -0.38 2.59 -0.42 -0.17 -0.42 0.19
H11 -0.65 1.31 -1.58 0.01 -0.41 -0.27

C(=C/c1cccs1)/C=N/[C@H]1CO1:

Energy above the relaxed shape: 0.49 eV

atom x y z Fx Fy Fz
C1 -0.51 1.07 1.60 0.99 -0.67 1.38
C2 -0.90 1.92 0.66 -0.86 0.54 -1.12
C3 -0.81 1.74 -0.80 -0.38 1.45 1.71
C4 -0.85 0.63 -1.56 0.65 -0.03 -1.05
C5 -0.72 0.90 -2.94 -0.10 1.51 -0.24
C6 -0.65 2.25 -3.21 -0.21 -1.11 0.48
S7 -0.77 3.15 -1.78 0.26 0.59 0.15
C8 0.33 -0.09 1.37 0.27 -0.82 -0.69
N9 0.65 -0.89 2.33 -0.21 0.47 -0.23
C10 1.47 -2.00 2.04 -1.50 -0.61 -2.69
C11 0.86 -3.22 1.39 5.52 0.87 1.25
O12 1.81 -2.32 0.64 -1.42 -0.42 1.46
H13 -0.67 1.28 2.65 -0.21 0.08 -0.28
H14 -1.43 2.80 1.01 0.10 0.04 -0.20
H15 -0.85 -0.33 -1.17 -0.24 -1.57 0.63
H16 -0.70 0.17 -3.70 0.06 -0.80 -0.65
H17 -0.55 2.74 -4.15 0.00 0.20 -0.47
H18 0.69 -0.26 0.34 -0.07 0.02 0.69
H19 2.30 -2.08 2.67 1.10 -0.32 1.06
H20 -0.10 -3.20 1.11 -3.10 0.15 -1.03
H21 1.36 -4.17 1.62 -0.65 0.44 -0.15

C#C[C@H]1C(=O)OC[C@@H]1Cl:

Energy above the relaxed shape: 1.62 eV

atom x y z Fx Fy Fz
C1 1.29 2.18 -1.15 -3.87 -12.05 1.53
C2 0.91 0.89 -1.08 2.89 9.49 -0.57
C3 0.40 -0.40 -0.70 -1.37 -1.61 -0.43
C4 1.11 -1.01 0.53 2.38 -1.32 -1.02
O5 2.19 -1.61 0.61 -2.65 1.65 -0.45
O6 0.33 -0.81 1.55 -0.95 0.24 2.37
C7 -0.92 -0.07 1.29 5.07 2.76 -2.08
C8 -1.07 -0.29 -0.16 -1.35 -0.61 -2.29
Cl9 -1.97 -1.94 -0.35 0.86 1.05 -0.06
H10 1.64 3.05 -1.44 1.33 3.34 -1.06
H11 0.40 -1.10 -1.57 0.27 0.51 0.74
H12 -0.67 1.04 1.49 -0.73 -1.63 0.09
H13 -1.63 -0.51 1.82 -2.88 -1.29 2.52
H14 -1.75 0.40 -0.72 1.00 -0.54 0.70

O=C[C@H](CCl)CC1CCC1:

Energy above the relaxed shape: 1.97 eV

atom x y z Fx Fy Fz
O1 0.60 -0.57 -2.78 -1.33 5.39 -6.19
C2 0.85 -1.29 -1.94 1.17 -2.92 7.23
C3 1.22 -0.91 -0.50 1.22 1.95 1.09
C4 2.12 -1.98 0.12 -0.50 -0.07 -1.34
Cl5 3.53 -2.11 -0.96 0.49 -0.27 -0.04
C6 -0.10 -0.84 0.40 0.66 3.51 -2.36
C7 -0.93 0.47 -0.02 2.44 0.21 2.90
C8 -2.11 0.93 0.93 0.87 -1.96 -2.87
C9 -1.68 2.30 0.71 1.47 2.26 -3.71
C10 -0.19 1.93 0.21 -2.31 -2.02 0.64
H11 0.61 -2.30 -1.98 -0.24 -2.80 -0.51
H12 1.86 0.09 -0.55 -1.83 -1.72 0.29
H13 2.52 -1.89 1.14 -0.60 0.29 -0.31
H14 1.51 -2.87 -0.04 0.44 -0.67 0.56
H15 0.30 -0.69 1.39 -0.45 -0.29 0.52
H16 -0.77 -1.65 0.26 -0.03 -1.05 0.18
H17 -1.14 0.52 -1.03 -0.94 -0.57 -2.28
H18 -1.77 0.59 1.86 -0.65 -0.61 1.45
H19 -3.09 0.64 0.51 0.28 -0.06 1.06
H20 -1.66 2.92 1.53 -0.40 1.80 1.81
H21 -2.18 2.78 -0.19 0.29 -0.43 1.33
H22 0.29 2.41 -0.65 -0.42 -0.17 0.45
H23 0.46 1.84 1.07 0.37 0.19 0.11